Calculated conformers of OCCc1ccc(Cc2cnsn2)c2ncccc12 (gas phase, atoms numbered as in the SMILES, hydrogens last, from a machine-learned potential, ±0.4 kJ/mol)

{"conformer": "1", "shape": "H20-O1-C2-C3 58°; O1-C2-C3-C4 -62°; C2-C3-C4-C5 97°; C6-C7-C8-C9 93°; C7-C8-C9-C10 80°", "relative_energy_kj_per_mol": 0.00}
{"conformer": "2", "shape": "H20-O1-C2-C3 177°; O1-C2-C3-C4 176°; C2-C3-C4-C5 98°; C6-C7-C8-C9 -97°; C7-C8-C9-C10 -87°", "relative_energy_kj_per_mol": 3.17}
{"conformer": "3", "shape": "H20-O1-C2-C3 66°; O1-C2-C3-C4 174°; C2-C3-C4-C5 99°; C6-C7-C8-C9 92°; C7-C8-C9-C10 80°", "relative_energy_kj_per_mol": 4.10}
{"conformer": "4", "shape": "H20-O1-C2-C3 -172°; O1-C2-C3-C4 68°; C2-C3-C4-C5 91°; C6-C7-C8-C9 -92°; C7-C8-C9-C10 -79°", "relative_energy_kj_per_mol": 4.19}
{"conformer": "5", "shape": "H20-O1-C2-C3 59°; O1-C2-C3-C4 -63°; C2-C3-C4-C5 98°; C6-C7-C8-C9 -109°; C7-C8-C9-C10 19°", "relative_energy_kj_per_mol": 4.43}